A relaxed molecule: calculated positions (Å); atoms in the order of the SMILES, hydrogens last

**C/C(C=O)=C/c1ccc(C(F)(F)F)cc1**

atom  x (Å)   y (Å)   z (Å)
C1    -3.055  1.066   2.441
C2    -1.779  0.775   1.720
C3    -0.529  1.194   2.390
O4    -0.519  1.744   3.469
C5    -1.730  0.164   0.524
C6    -0.492  -0.149  -0.235
C7    0.154   -1.373  -0.058
C8    1.305   -1.675  -0.774
C9    1.815   -0.750  -1.679
C10   3.031   -1.092  -2.487
F11   2.704   -1.707  -3.633
F12   3.733   -0.004  -2.818
F13   3.853   -1.915  -1.828
C14   1.177   0.469   -1.872
C15   0.026   0.765   -1.153
H16   -3.155  2.136   2.619
H17   -3.913  0.715   1.873
H18   -3.054  0.588   3.420
H19   0.410   0.981   1.856
H20   -2.665  -0.133  0.057
H21   -0.240  -2.085  0.653
H22   1.809   -2.618  -0.623
H23   1.581   1.186   -2.571
H24   -0.467  1.716   -1.294

Double bonds: C2=C5, C3=O4
Aromatic bonds: C6:C7, C6:C15, C7:C8, C8:C9, C9:C14, C14:C15

C2=C5 Z: C3 and C6 on the same side